# Enthalpies of isomers (computed, isolated molecules, 298.15 K, ±0.011 eV)

## C6H12NO2P

isomer	ΔH relative to the lowest isomer listed (eV)
CP(C)/C=C(\O)CC(N)=O	0.000
CP(C)/C=C(/O)CC(N)=O	0.013

## C16H33BN2O4

isomer	ΔH relative to the lowest isomer listed (eV)
CCOC[C@@H]1C[C@H]2CCN[C@@H](CC)[C@H]2C[C@@H](B(O)OCO)[C@H]1N	0.000
CCOC[C@@H]1C[C@@H]2CCN[C@H](CC)[C@H]2C[C@@H](B(O)OCO)[C@@H]1N	0.162
CCOC[C@@H]1C[C@@H]2CCN[C@@H](CC)[C@@H]2C[C@H](B(O)OCO)[C@H]1N	0.211
CCOC[C@@H]1C[C@@H]2CCN[C@@H](CC)[C@H]2C[C@H](B(O)OCO)[C@@H]1N	0.251

## C9H10OS

isomer	ΔH relative to the lowest isomer listed (eV)
OC/C=C/C=C/c1cccs1	0.000
OC/C=C\C=C\c1cccs1	0.068
OC/C=C/C=C\c1cccs1	0.126
OC/C=C\C=C/c1cccs1	0.200

## C8H9NO4S

isomer	ΔH relative to the lowest isomer listed (eV)
CCOc1ccc(/C(=N\O)C(=O)O)s1	0.000
CCOc1ccc(/C(=N/O)C(=O)O)s1	0.177

## C13H21N3O2S2

isomer	ΔH relative to the lowest isomer listed (eV)
O=S(=O)(c1ccn[nH]1)[C@@]12CCCCC[C@H]1CNCSC2	0.000
O=S(=O)(c1ccn[nH]1)[C@@]12CCCCC[C@@H]1CNCSC2	0.005

## C12H12OS

isomer	ΔH relative to the lowest isomer listed (eV)
C#C[C@@H](C=C)OC/C=C/c1cccs1	0.000
C#C[C@@H](C=C)OC/C=C\c1cccs1	0.088

## C14H13NOS

isomer	ΔH relative to the lowest isomer listed (eV)
Nc1ccc([C@@H](C=O)/C=C/c2cccs2)cc1	0.000
Nc1ccc([C@@H](C=O)/C=C\c2cccs2)cc1	0.072

## C13H15NO2

isomer	ΔH relative to the lowest isomer listed (eV)
CC#CC/C(=N\COc1ccccc1)OC	0.000
CC#CC/C(=N/COc1ccccc1)OC	0.203